A distorted molecule, calculated positions (Å) and forces (eV/Å, ±0.009). Atoms in the order of the SMILES, hydrogens last

C#C[C@@H]1CC[C@H](F)C1

Energy above the relaxed shape: 0.649 eV

Positions:
C1 2.864 -1.467 -0.495
C2 1.726 -1.086 -0.381
C3 0.301 -0.738 -0.417
C4 0.028 0.647 -1.002
C5 -1.335 1.021 -0.526
C6 -1.185 0.605 0.984
F7 -0.530 1.663 1.692
C8 -0.222 -0.627 1.017
H9 3.878 -1.664 -0.494
H10 -0.272 -1.512 -0.901
H11 0.045 0.668 -2.120
H12 0.814 1.377 -0.630
H13 -1.571 2.009 -0.579
H14 -2.066 0.411 -0.889
H15 -2.167 0.404 1.593
H16 -0.807 -1.525 1.267
H17 0.558 -0.398 1.740

Forces:
C1 -0.997 0.525 0.274
C2 -0.401 -0.397 -0.892
C3 1.022 0.438 0.799
C4 1.274 0.772 -1.875
C5 2.395 -1.556 3.881
C6 -1.007 -0.007 1.380
F7 -0.508 -0.572 -0.625
C8 -1.668 0.678 0.048
H9 1.208 -0.366 -0.040
H10 -0.047 -0.181 -0.538
H11 0.368 -0.146 0.816
H12 -0.986 -0.847 -0.397
H13 -0.739 2.697 -0.354
H14 -2.030 -1.528 -1.433
H15 1.684 0.505 -1.343
H16 0.508 0.287 0.284
H17 -0.077 -0.303 0.019